Conformers (calculated, isolated molecules, atoms numbered as in the SMILES, hydrogens last, machine-learned potential, ±0.004 eV)

CCCN(C)C(=O)Cc1ccc(OC)cc1

{"conformer": "1", "shape": "C1-C2-C3-N4 -59°; C2-C3-N4-C5 -56°; C3-N4-C6-O7 -174°; N4-C6-C8-C9 -81°; C6-C8-C9-C10 132°", "delta_e_ev": 0.000}
{"conformer": "2", "shape": "C1-C2-C3-N4 179°; C2-C3-N4-C5 79°; C3-N4-C6-O7 -6°; N4-C6-C8-C9 -78°; C6-C8-C9-C10 131°", "delta_e_ev": 0.030}
{"conformer": "3", "shape": "C1-C2-C3-N4 -60°; C2-C3-N4-C5 -68°; C3-N4-C6-O7 4°; N4-C6-C8-C9 -78°; C6-C8-C9-C10 -44°", "delta_e_ev": 0.040}
{"conformer": "4", "shape": "C1-C2-C3-N4 -59°; C2-C3-N4-C5 105°; C3-N4-C6-O7 0°; N4-C6-C8-C9 -70°; C6-C8-C9-C10 142°", "delta_e_ev": 0.043}
{"conformer": "5", "shape": "C1-C2-C3-N4 180°; C2-C3-N4-C5 -93°; C3-N4-C6-O7 -1°; N4-C6-C8-C9 -69°; C6-C8-C9-C10 -45°", "delta_e_ev": 0.049}

CCCN(C)C(=O)Cc1ccccc1

{"conformer": "1", "shape": "C1-C2-C3-N4 -178°; C2-C3-N4-C5 -68°; C3-N4-C6-O7 -170°; N4-C6-C8-C9 -76°; C6-C8-C9-C10 -49°", "delta_e_ev": 0.000}
{"conformer": "2", "shape": "C1-C2-C3-N4 58°; C2-C3-N4-C5 64°; C3-N4-C6-O7 -3°; N4-C6-C8-C9 -76°; C6-C8-C9-C10 -50°", "delta_e_ev": 0.024}
{"conformer": "3", "shape": "C1-C2-C3-N4 -177°; C2-C3-N4-C5 87°; C3-N4-C6-O7 -178°; N4-C6-C8-C9 -83°; C6-C8-C9-C10 -46°", "delta_e_ev": 0.045}
{"conformer": "4", "shape": "C1-C2-C3-N4 -58°; C2-C3-N4-C5 104°; C3-N4-C6-O7 1°; N4-C6-C8-C9 -74°; C6-C8-C9-C10 140°", "delta_e_ev": 0.048}
{"conformer": "5", "shape": "C1-C2-C3-N4 -64°; C2-C3-N4-C5 -84°; C3-N4-C6-O7 -6°; N4-C6-C8-C9 -72°; C6-C8-C9-C10 -45°", "delta_e_ev": 0.055}

CCN(C)C(=O)CBr

{"conformer": "1", "shape": "C1-C2-N3-C4 -84°; C2-N3-C5-O6 6°; N3-C5-C7-Br8 77°", "delta_e_ev": 0.000}
{"conformer": "2", "shape": "C1-C2-N3-C4 -63°; C2-N3-C5-O6 -173°; N3-C5-C7-Br8 -77°", "delta_e_ev": 0.010}
{"conformer": "3", "shape": "C1-C2-N3-C4 -81°; C2-N3-C5-O6 3°; N3-C5-C7-Br8 -74°", "delta_e_ev": 0.014}
{"conformer": "4", "shape": "C1-C2-N3-C4 80°; C2-N3-C5-O6 173°; N3-C5-C7-Br8 -77°", "delta_e_ev": 0.015}
{"conformer": "5", "shape": "C1-C2-N3-C4 -81°; C2-N3-C5-O6 6°; N3-C5-C7-Br8 -180°", "delta_e_ev": 0.121}

CCN(C)C(=O)CC(=O)OC

{"conformer": "1", "shape": "C1-C2-N3-C4 -80°; C2-N3-C5-O6 7°; N3-C5-C7-C8 79°; C5-C7-C8-O9 -16°; C7-C8-O10-C11 180°", "delta_e_ev": 0.000}
{"conformer": "2", "shape": "C1-C2-N3-C4 80°; C2-N3-C5-O6 -7°; N3-C5-C7-C8 -78°; C5-C7-C8-O9 9°; C7-C8-O10-C11 180°", "delta_e_ev": 0.000}
{"conformer": "3", "shape": "C1-C2-N3-C4 -60°; C2-N3-C5-O6 -171°; N3-C5-C7-C8 -82°; C5-C7-C8-O9 18°; C7-C8-O10-C11 -179°", "delta_e_ev": 0.018}
{"conformer": "4", "shape": "C1-C2-N3-C4 -81°; C2-N3-C5-O6 8°; N3-C5-C7-C8 67°; C5-C7-C8-O9 -143°; C7-C8-O10-C11 178°", "delta_e_ev": 0.018}
{"conformer": "5", "shape": "C1-C2-N3-C4 87°; C2-N3-C5-O6 -175°; N3-C5-C7-C8 -88°; C5-C7-C8-O9 39°; C7-C8-O10-C11 -178°", "delta_e_ev": 0.025}

CCN(C)C(=O)CC(C)C

{"conformer": "1", "shape": "C1-C2-N3-C4 -87°; C2-N3-C5-O6 0°; N3-C5-C7-C8 -167°; C5-C7-C8-C9 -168°", "delta_e_ev": 0.000}
{"conformer": "2", "shape": "C1-C2-N3-C4 79°; C2-N3-C5-O6 174°; N3-C5-C7-C8 171°; C5-C7-C8-C9 -70°", "delta_e_ev": 0.002}
{"conformer": "3", "shape": "C1-C2-N3-C4 -80°; C2-N3-C5-O6 6°; N3-C5-C7-C8 175°; C5-C7-C8-C9 -71°", "delta_e_ev": 0.003}
{"conformer": "4", "shape": "C1-C2-N3-C4 86°; C2-N3-C5-O6 -4°; N3-C5-C7-C8 -81°; C5-C7-C8-C9 -61°", "delta_e_ev": 0.015}
{"conformer": "5", "shape": "C1-C2-N3-C4 78°; C2-N3-C5-O6 169°; N3-C5-C7-C8 -79°; C5-C7-C8-C9 -62°", "delta_e_ev": 0.021}

CCN(C)C(=O)CC(F)(F)F

{"conformer": "1", "shape": "C1-C2-N3-C4 86°; C2-N3-C5-O6 -4°; N3-C5-C7-C8 -90°; C5-C7-C8-F9 63°", "delta_e_ev": 0.000}
{"conformer": "2", "shape": "C1-C2-N3-C4 83°; C2-N3-C5-O6 175°; N3-C5-C7-C8 -92°; C5-C7-C8-F9 63°", "delta_e_ev": 0.016}
{"conformer": "3", "shape": "C1-C2-N3-C4 -82°; C2-N3-C5-O6 4°; N3-C5-C7-C8 -86°; C5-C7-C8-F9 -56°", "delta_e_ev": 0.017}
{"conformer": "4", "shape": "C1-C2-N3-C4 -81°; C2-N3-C5-O6 5°; N3-C5-C7-C8 -179°; C5-C7-C8-F9 62°", "delta_e_ev": 0.043}
{"conformer": "5", "shape": "C1-C2-N3-C4 -77°; C2-N3-C5-O6 -170°; N3-C5-C7-C8 -179°; C5-C7-C8-F9 -62°", "delta_e_ev": 0.047}